# Conformers of c1nc(O[C@H]2CC[C@@H]3CSCC[C@@H]3O2)cc2n[nH]nc12, computed (gas phase, atoms numbered as in the SMILES, hydrogens last, ±0.4 kJ/mol)

conformer,shape,relative energy (kJ/mol)
1,N2-C3-O4-C5 -17°; C3-O4-C5-C6 168°; O4 on C5 equatorial; C9 on C8 equatorial; C12 on C13 axial; C7 on C8 axial; O14 on C13 equatorial,0.00
2,N2-C3-O4-C5 -22°; C3-O4-C5-C6 171°; O4 on C5 equatorial; C9 on C8 equatorial; C12 on C13 axial; C7 on C8 axial; O14 on C13 equatorial,0.04
3,N2-C3-O4-C5 -168°; C3-O4-C5-C6 163°; O4 on C5 equatorial; C9 on C8 equatorial; C12 on C13 axial; C7 on C8 axial; O14 on C13 equatorial,6.13
4,N2-C3-O4-C5 -28°; C3-O4-C5-C6 170°,9.75
5,N2-C3-O4-C5 -173°; C3-O4-C5-C6 168°,12.33